**Proton affinities (computed, gas phase, 298.15 K, ±0.02 eV)**

CC(=O)NCNC(=O)NCN(C)C

| ion formed | atom | proton affinity (eV) |
| --- | --- | --- |
| CC(=O)NCNC(=O)NC[NH+](C)C | N | 10.506 |
| CC(=O)NCNC(=[OH+])NCN(C)C | O | 9.945 |

NCC(=O)C1(N)CCCCC1

| ion formed | atom | proton affinity (eV) |
| --- | --- | --- |
| NCC(=O)C1([NH3+])CCCCC1 | N | 9.876 |
| NC1(C(=O)C[NH3+])CCCCC1 | N | 9.780 |

O=C[N+](=O)[O-]

| ion formed | atom | proton affinity (eV) |
| --- | --- | --- |
| O=[N+]([O-])C=[OH+] | O | 6.493 |

COC(=O)CSCC(C)C

| ion formed | atom | proton affinity (eV) |
| --- | --- | --- |
| COC(=O)C[SH+]CC(C)C | S | 8.897 |
| COC(=[OH+])CSCC(C)C | O | 8.885 |
| C[OH+]C(=O)CSCC(C)C | O | 8.092 |

c1cc2c(cn1)ncc1nccnc12

| ion formed | atom | proton affinity (eV) |
| --- | --- | --- |
| c1cnc2c(cnc3c[nH+]ccc32)n1 | N | 9.760 |
| c1cc2c(cn1)[nH+]cc1nccnc12 | N | 9.423 |
| c1cc2c(cn1)ncc1[nH+]ccnc12 | N | 8.965 |
| c1cc2c(cn1)ncc1ncc[nH+]c12 | N | 8.928 |

CCCNC(=O)NCBr

| ion formed | atom | proton affinity (eV) |
| --- | --- | --- |
| CCCNC(=[OH+])NCBr | O | 9.257 |

COCC(C)CC(N)=O

| ion formed | atom | proton affinity (eV) |
| --- | --- | --- |
| COCC(C)CC(N)=[OH+] | O | 9.829 |